Molecules relaxed and distorted, calculated positions (Å). Atoms in the order of the SMILES, hydrogens last

## CC(=O)Cc1nccc(CCO)n1

3.63 eV higher:
atom x y z
C1 0.40 3.81 -1.02
C2 -0.01 2.54 -0.93
O3 1.00 1.60 -1.68
C4 -1.02 1.77 -0.41
C5 -1.06 0.28 -0.47
N6 -1.78 -0.27 -1.45
C7 -1.74 -1.60 -1.52
C8 -1.01 -2.37 -0.63
C9 -0.31 -1.71 0.37
C10 0.50 -2.44 1.40
C11 1.84 -1.77 1.68
O12 1.71 -0.55 2.37
N13 -0.35 -0.37 0.45
H14 -0.50 4.33 -1.36
H15 1.26 4.12 -1.62
H16 0.57 4.10 0.02
H17 -1.90 2.19 -0.90
H18 -1.02 2.11 0.63
H19 -2.31 -2.06 -2.32
H20 -0.99 -3.45 -0.72
H21 0.65 -3.47 1.07
H22 -0.06 -2.47 2.34
H23 2.38 -1.64 0.73
H24 2.44 -2.43 2.31
H25 1.08 -0.04 1.85

Relaxed:
atom x y z
C1 0.40 3.81 -1.02
C2 0.22 2.32 -1.10
O3 1.00 1.60 -1.68
C4 -1.02 1.77 -0.41
C5 -1.06 0.28 -0.47
N6 -1.78 -0.27 -1.45
C7 -1.74 -1.60 -1.52
C8 -1.01 -2.37 -0.63
C9 -0.31 -1.71 0.37
C10 0.50 -2.44 1.40
C11 1.84 -1.77 1.68
O12 1.71 -0.55 2.37
N13 -0.35 -0.37 0.45
H14 -0.50 4.33 -1.36
H15 1.26 4.12 -1.62
H16 0.57 4.10 0.02
H17 -1.90 2.19 -0.90
H18 -1.02 2.11 0.63
H19 -2.31 -2.06 -2.32
H20 -0.99 -3.45 -0.72
H21 0.65 -3.47 1.07
H22 -0.06 -2.47 2.34
H23 2.38 -1.64 0.73
H24 2.44 -2.43 2.31
H25 1.08 -0.04 1.85

## C1=C(c2cccs2)[C@H]1Cc1ccccc1

Relaxed:
atom x y z
C1 1.71 -0.32 2.66
C2 1.26 0.50 1.76
C3 1.30 1.72 1.03
C4 0.43 2.14 0.05
C5 0.75 3.42 -0.46
C6 1.86 3.95 0.13
S7 2.52 2.91 1.31
C8 0.51 -0.79 1.90
C9 0.61 -1.88 0.84
C10 -0.42 -1.71 -0.24
C11 -1.73 -2.13 -0.05
C12 -2.70 -1.91 -1.01
C13 -2.37 -1.27 -2.20
C14 -1.07 -0.84 -2.41
C15 -0.10 -1.06 -1.43
H16 2.42 -0.55 3.44
H17 -0.40 1.53 -0.27
H18 0.19 3.92 -1.24
H19 2.33 4.90 -0.08
H20 -0.47 -0.76 2.39
H21 0.48 -2.86 1.32
H22 1.61 -1.86 0.42
H23 -1.99 -2.64 0.87
H24 -3.72 -2.25 -0.85
H25 -3.13 -1.10 -2.96
H26 -0.80 -0.34 -3.33
H27 0.92 -0.72 -1.60

2.24 eV higher:
atom x y z
C1 1.73 -0.38 2.68
C2 1.20 0.49 1.75
C3 1.23 1.68 1.09
C4 0.38 2.20 0.03
C5 0.73 3.34 -0.49
C6 1.87 3.93 0.06
S7 2.55 2.90 1.36
C8 0.52 -0.89 1.88
C9 0.58 -1.84 0.90
C10 -0.38 -1.71 -0.27
C11 -1.74 -2.10 -0.06
C12 -2.68 -1.89 -0.99
C13 -2.37 -1.33 -2.22
C14 -1.10 -0.89 -2.43
C15 -0.09 -1.00 -1.40
H16 2.45 -0.55 3.48
H17 -0.43 1.49 -0.34
H18 0.14 3.95 -1.23
H19 2.43 4.92 -0.03
H20 -0.38 -0.82 2.40
H21 0.44 -2.85 1.28
H22 1.58 -1.79 0.36
H23 -2.00 -2.68 0.86
H24 -3.70 -2.19 -0.79
H25 -3.06 -1.06 -2.94
H26 -0.80 -0.31 -3.35
H27 0.89 -0.78 -1.60

## CC(=O)CCN(C)/C=C/B(O)O

Relaxed:
atom x y z
C1 0.37 3.24 -1.35
C2 1.31 2.22 -0.76
O3 2.06 2.49 0.15
C4 1.28 0.84 -1.38
C5 1.79 -0.27 -0.46
N6 0.87 -0.62 0.60
C7 0.86 0.14 1.83
C8 -0.23 -1.36 0.27
C9 -1.35 -1.54 1.01
B10 -2.47 -2.45 0.48
O11 -3.64 -2.69 1.15
O12 -2.32 -3.08 -0.73
H13 -0.65 2.96 -1.09
H14 0.43 3.22 -2.44
H15 0.60 4.22 -0.97
H16 1.91 0.89 -2.28
H17 0.27 0.60 -1.72
H18 1.98 -1.16 -1.05
H19 2.74 0.04 -0.01
H20 0.66 -0.52 2.67
H21 1.83 0.62 1.96
H22 0.09 0.93 1.82
H23 -0.15 -1.86 -0.69
H24 -1.45 -1.02 1.96
H25 -3.69 -2.23 1.99
H26 -3.09 -3.61 -0.93

0.27 eV higher:
atom x y z
C1 0.36 3.25 -1.35
C2 1.32 2.24 -0.73
O3 2.08 2.52 0.15
C4 1.29 0.85 -1.35
C5 1.79 -0.27 -0.47
N6 0.85 -0.60 0.61
C7 0.85 0.14 1.86
C8 -0.24 -1.37 0.29
C9 -1.36 -1.51 1.02
B10 -2.42 -2.46 0.48
O11 -3.63 -2.68 1.13
O12 -2.33 -3.06 -0.72
H13 -0.64 2.98 -1.10
H14 0.43 3.22 -2.41
H15 0.63 4.21 -0.99
H16 1.84 0.88 -2.25
H17 0.29 0.59 -1.73
H18 1.97 -1.19 -1.04
H19 2.74 0.03 -0.01
H20 0.66 -0.52 2.68
H21 1.82 0.64 1.96
H22 0.11 0.94 1.78
H23 -0.16 -1.88 -0.67
H24 -1.48 -1.00 1.96
H25 -3.68 -2.20 1.98
H26 -3.07 -3.63 -0.97

## CC(=O)NC(=O)C(=O)C(C)C

Relaxed:
atom x y z
C1 2.72 -2.07 -1.40
C2 2.17 -0.91 -2.16
O3 2.51 -0.61 -3.28
N4 1.20 -0.11 -1.53
C5 0.66 -0.22 -0.28
O6 0.92 -1.06 0.55
C7 -0.37 0.90 0.00
O8 -0.53 1.77 -0.83
C9 -1.13 0.80 1.29
C10 -2.18 -0.32 1.13
C11 -1.78 2.12 1.64
H12 3.18 -1.74 -0.47
H13 1.91 -2.75 -1.12
H14 3.44 -2.57 -2.03
H15 0.87 0.68 -2.07
H16 -0.42 0.48 2.05
H17 -1.72 -1.27 0.89
H18 -2.73 -0.43 2.07
H19 -2.89 -0.06 0.35
H20 -2.32 2.03 2.58
H21 -1.04 2.91 1.75
H22 -2.48 2.43 0.87

2.16 eV higher:
atom x y z
C1 2.70 -2.12 -1.38
C2 2.13 -0.86 -2.16
O3 2.48 -0.64 -3.32
N4 1.23 -0.12 -1.55
C5 0.65 -0.26 -0.28
O6 0.99 -1.08 0.45
C7 -0.36 0.91 0.00
O8 -0.51 1.76 -0.83
C9 -1.09 0.82 1.31
C10 -2.17 -0.35 1.15
C11 -1.72 2.07 1.51
H12 3.16 -1.83 -0.55
H13 1.90 -2.74 -1.09
H14 3.47 -2.55 -2.02
H15 0.95 0.68 -2.01
H16 -0.36 0.45 2.05
H17 -1.73 -1.17 0.91
H18 -2.70 -0.42 2.08
H19 -2.96 -0.10 0.31
H20 -2.37 1.96 2.59
H21 -0.99 2.94 1.77
H22 -2.51 2.38 0.89